**Geometry of NNC#C[C@H]1NO[C@@H]2NC[C@H](F)CN[C@@H]12, C8H14FN5O (calculated, gas phase, Å, at the energy minimum)**

29
NNC#C[C@H]1NO[C@@H]2NC[C@H](F)CN[C@@H]12 C8H14FN5O
H -2.1811 2.4822 -0.7979
O -0.4817 -2.3088 -0.1844
C 0.3241 -0.7545 -1.7619
C -2.0066 0.2632 1.8696
N 4.0722 0.1393 -0.5869
H -2.5647 -1.3545 0.7699
N 4.5443 -0.5587 0.5649
H -2.7412 0.1098 2.6590
H -3.0588 2.1066 1.5159
H 4.1509 -1.4935 0.5763
N -1.7408 -1.0288 1.2616
C -0.7159 -0.0870 -0.8645
C 2.8286 -0.1696 -1.0214
H 0.2606 -0.7195 0.9315
H -1.6962 -0.1987 -1.3300
C 1.6964 -0.4257 -1.3618
N -0.4667 1.3034 -0.5934
H -1.1337 2.8878 0.5455
H 0.3823 1.4015 -0.0541
H 0.8122 -2.7231 -1.5817
H 4.1868 -0.0696 1.3741
F -3.5424 0.7353 0.1471
H -1.0920 0.6299 2.3428
C -1.5674 2.0513 -0.0031
H 0.1763 -0.4938 -2.8083
H 4.7736 0.1195 -1.3085
C -2.5471 1.3402 0.9289
N -0.0413 -2.1739 -1.5829
C -0.6308 -1.0100 0.3534

Rotational constants (GHz): 1.016, 0.348, 0.322